Vibrations (computed, isolated molecules, harmonic)

O/N=C/c1cc(OC[C@]23NCC[C@@]24CNCS[C@H]4N3)ncc1Br, C14H18BrN5O2S:

Vibrational wavenumbers, cm⁻¹: 15, 16, 42, 44, 72, 89, 103, 110, 147, 150, 162, 176, 220, 253, 258, 282, 308, 314, 334, 345, 362, 386, 402, 408, 432, 439, 469, 475, 500, 506, 569, 616, 626, 657, 658, 676, 682, 716, 746, 751, 784, 805, 829, 850, 860, 876, 887, 900, 910, 933, 943, 957, 960, 962, 981, 984, 998, 1011, 1040, 1049, 1073, 1081, 1091, 1131, 1147, 1158, 1177, 1196, 1202, 1211, 1230, 1241, 1250, 1268, 1283, 1290, 1296, 1298, 1310, 1321, 1332, 1344, 1362, 1370, 1383, 1400, 1415, 1429, 1460, 1472, 1487, 1499, 1500, 1507, 1520, 1530, 1582, 1641, 1672, 3047, 3054, 3065, 3070, 3072, 3081, 3096, 3116, 3121, 3132, 3146, 3163, 3193, 3224, 3508, 3515, 3521, 3834
Zero-point energy: 204.7 kcal/mol
Entropy at 298.15 K (vibrations below 60 cm^-1 counted as 60): 629.6 J/(mol K)
Rotational constants (GHz): 0.428, 0.069, 0.066

Cc1ccc(C/C=C/C(C)C)cc1, C13H18:

Vibrational wavenumbers, cm⁻¹: 18, 32, 37, 44, 98, 130, 180, 208, 229, 270, 289, 301, 362, 377, 410, 414, 438, 481, 489, 620, 652, 718, 760, 793, 825, 843, 852, 881, 931, 956, 957, 963, 973, 982, 1001, 1012, 1015, 1042, 1064, 1128, 1137, 1166, 1201, 1201, 1207, 1231, 1246, 1276, 1326, 1331, 1347, 1348, 1354, 1390, 1399, 1417, 1418, 1443, 1485, 1494, 1496, 1497, 1502, 1508, 1516, 1557, 1624, 1666, 1720, 3021, 3027, 3028, 3031, 3038, 3056, 3099, 3104, 3104, 3114, 3116, 3126, 3126, 3130, 3164, 3165, 3180, 3183
Zero-point energy: 171.7 kcal/mol
Entropy at 298.15 K (vibrations below 60 cm^-1 counted as 60): 495.8 J/(mol K)
Rotational constants (GHz): 1.295, 0.385, 0.357

C#CC/C=N\C(=O)CCF, C7H8FNO:

Vibrational wavenumbers, cm⁻¹: 21, 34, 61, 114, 118, 163, 231, 287, 314, 399, 446, 494, 552, 644, 650, 665, 671, 777, 852, 893, 984, 996, 1011, 1060, 1069, 1100, 1178, 1235, 1242, 1281, 1326, 1388, 1421, 1428, 1454, 1462, 1515, 1724, 1766, 2183, 3045, 3061, 3083, 3092, 3121, 3133, 3146, 3464
Zero-point energy: 86.3 kcal/mol
Entropy at 298.15 K (vibrations below 60 cm^-1 counted as 60): 433.1 J/(mol K)
Rotational constants (GHz): 2.049, 0.790, 0.649

CC(=O)CCC(=N)OCCO, C7H13NO3:

Vibrational wavenumbers, cm⁻¹: 28, 36, 59, 70, 81, 107, 145, 192, 226, 284, 348, 380, 429, 474, 500, 577, 645, 654, 704, 751, 804, 849, 860, 919, 937, 960, 972, 1060, 1088, 1096, 1103, 1134, 1146, 1190, 1193, 1263, 1307, 1313, 1319, 1376, 1392, 1406, 1410, 1440, 1463, 1476, 1484, 1487, 1489, 1507, 1509, 1701, 1776, 2991, 3034, 3046, 3066, 3075, 3079, 3083, 3117, 3132, 3136, 3165, 3540, 3612
Zero-point energy: 127.5 kcal/mol
Entropy at 298.15 K (vibrations below 60 cm^-1 counted as 60): 473.5 J/(mol K)
Rotational constants (GHz): 2.511, 0.430, 0.410